Calculated positions (Å), relaxed molecules. Atoms in the order of the SMILES, hydrogens last

N#C/C=C/C(=O)OCBr

| atom | x (Å) | y (Å) | z (Å) |
| --- | --- | --- | --- |
| N1 | 2.40 | -1.45 | -3.54 |
| C2 | 1.94 | -1.28 | -2.49 |
| C3 | 1.39 | -1.07 | -1.19 |
| C4 | 0.49 | -0.12 | -0.94 |
| C5 | -0.04 | 0.03 | 0.43 |
| O6 | 0.27 | -0.64 | 1.38 |
| O7 | -0.93 | 1.05 | 0.48 |
| C8 | -1.54 | 1.26 | 1.73 |
| Br9 | -3.06 | 0.08 | 1.98 |
| H10 | 1.72 | -1.73 | -0.39 |
| H11 | 0.13 | 0.56 | -1.71 |
| H12 | -1.92 | 2.27 | 1.73 |
| H13 | -0.85 | 1.05 | 2.54 |

C3=C4 E: C2 and C5 on opposite sides

C=CC(=O)CC(=O)[S@](C)=O

| atom | x (Å) | y (Å) | z (Å) |
| --- | --- | --- | --- |
| C1 | -0.41 | -2.37 | -1.94 |
| C2 | -0.20 | -2.21 | -0.64 |
| C3 | 0.40 | -1.00 | -0.03 |
| O4 | 0.61 | -0.95 | 1.17 |
| C5 | 0.82 | 0.16 | -0.91 |
| C6 | 0.87 | 1.41 | -0.08 |
| O7 | 1.84 | 2.05 | 0.22 |
| S8 | -0.82 | 2.00 | 0.42 |
| C9 | -0.49 | 1.90 | 2.18 |
| O10 | -1.77 | 0.91 | 0.04 |
| H11 | -0.85 | -3.28 | -2.33 |
| H12 | -0.17 | -1.60 | -2.66 |
| H13 | -0.45 | -2.98 | 0.07 |
| H14 | 1.82 | -0.03 | -1.31 |
| H15 | 0.12 | 0.30 | -1.73 |
| H16 | -1.38 | 2.28 | 2.68 |
| H17 | 0.37 | 2.53 | 2.39 |
| H18 | -0.30 | 0.87 | 2.45 |

C[S@](=O)/C(O)=C\C(=O)CCCl

| atom | x (Å) | y (Å) | z (Å) |
| --- | --- | --- | --- |
| C1 | -2.01 | -0.96 | -1.43 |
| S2 | -1.53 | 0.75 | -1.76 |
| O3 | -1.71 | 0.93 | -3.24 |
| C4 | 0.28 | 0.46 | -1.75 |
| O5 | 0.72 | 0.42 | -2.99 |
| C6 | 1.05 | 0.35 | -0.65 |
| C7 | 0.45 | 0.43 | 0.67 |
| O8 | -0.76 | 0.50 | 0.83 |
| C9 | 1.39 | 0.47 | 1.87 |
| C10 | 0.76 | -0.16 | 3.09 |
| Cl11 | 0.62 | -1.93 | 2.87 |
| H12 | -1.53 | -1.58 | -2.19 |
| H13 | -3.09 | -0.98 | -1.55 |
| H14 | -1.72 | -1.23 | -0.42 |
| H15 | -0.10 | 0.60 | -3.54 |
| H16 | 2.12 | 0.21 | -0.76 |
| H17 | 2.34 | 0.00 | 1.63 |
| H18 | 1.59 | 1.52 | 2.08 |
| H19 | 1.37 | 0.00 | 3.97 |
| H20 | -0.24 | 0.22 | 3.25 |

C4=C6 Z: S2 and C7 on the same side

C#CCCO[SiH2]C(N)=O

| atom | x (Å) | y (Å) | z (Å) |
| --- | --- | --- | --- |
| C1 | -0.85 | -1.81 | -2.00 |
| C2 | -0.97 | -1.81 | -0.80 |
| C3 | -1.14 | -1.81 | 0.65 |
| C4 | -0.69 | -0.51 | 1.29 |
| O5 | 0.70 | -0.36 | 1.11 |
| Si6 | 1.42 | 1.12 | 1.06 |
| C7 | 1.07 | 2.03 | -0.57 |
| N8 | 0.41 | 1.40 | -1.57 |
| O9 | 1.47 | 3.19 | -0.65 |
| H10 | -0.74 | -1.83 | -3.06 |
| H11 | -2.19 | -1.99 | 0.90 |
| H12 | -0.55 | -2.63 | 1.08 |
| H13 | -0.92 | -0.54 | 2.36 |
| H14 | -1.24 | 0.33 | 0.85 |
| H15 | 0.92 | 1.99 | 2.14 |
| H16 | 2.87 | 0.89 | 1.17 |
| H17 | 0.27 | 1.90 | -2.44 |
| H18 | 0.14 | 0.44 | -1.50 |

[N-]=[N+]=NC(=O)C/C=C\Cc1ccccc1

| atom | x (Å) | y (Å) | z (Å) |
| --- | --- | --- | --- |
| N1 | 1.14 | -3.05 | 4.01 |
| N2 | 1.52 | -2.09 | 3.57 |
| N3 | 1.96 | -0.98 | 3.18 |
| C4 | 2.09 | -0.94 | 1.76 |
| O5 | 1.86 | -1.87 | 1.04 |
| C6 | 2.53 | 0.42 | 1.30 |
| C7 | 1.38 | 1.39 | 1.40 |
| C8 | 0.55 | 1.71 | 0.40 |
| C9 | 0.58 | 1.20 | -1.01 |
| C10 | -0.70 | 0.46 | -1.33 |
| C11 | -0.82 | -0.90 | -1.03 |
| C12 | -2.01 | -1.58 | -1.29 |
| C13 | -3.09 | -0.90 | -1.86 |
| C14 | -2.97 | 0.45 | -2.16 |
| C15 | -1.78 | 1.12 | -1.89 |
| H16 | 2.89 | 0.32 | 0.28 |
| H17 | 3.35 | 0.76 | 1.94 |
| H18 | 1.20 | 1.82 | 2.38 |
| H19 | -0.25 | 2.41 | 0.62 |
| H20 | 0.69 | 2.04 | -1.69 |
| H21 | 1.43 | 0.53 | -1.16 |
| H22 | 0.02 | -1.43 | -0.59 |
| H23 | -2.09 | -2.63 | -1.06 |
| H24 | -4.01 | -1.43 | -2.06 |
| H25 | -3.80 | 0.98 | -2.60 |
| H26 | -1.69 | 2.18 | -2.14 |

C7=C8 Z: C6 and C9 on the same side

CN(C)CP(C)(C)=O

| atom | x (Å) | y (Å) | z (Å) |
| --- | --- | --- | --- |
| C1 | -2.22 | 0.33 | -1.32 |
| N2 | -0.91 | -0.22 | -1.01 |
| C3 | -0.16 | -0.44 | -2.24 |
| C4 | -0.19 | 0.65 | -0.10 |
| P5 | 1.17 | -0.20 | 0.75 |
| C6 | 1.74 | 1.02 | 1.94 |
| C7 | 0.36 | -1.48 | 1.71 |
| O8 | 2.25 | -0.71 | -0.14 |
| H9 | -2.15 | 1.31 | -1.82 |
| H10 | -2.75 | -0.35 | -1.99 |
| H11 | -2.80 | 0.44 | -0.41 |
| H12 | -0.03 | 0.50 | -2.80 |
| H13 | 0.83 | -0.83 | -2.01 |
| H14 | -0.69 | -1.15 | -2.87 |
| H15 | 0.21 | 1.55 | -0.60 |
| H16 | -0.88 | 1.00 | 0.67 |
| H17 | 2.53 | 0.58 | 2.54 |
| H18 | 0.93 | 1.35 | 2.60 |
| H19 | 2.15 | 1.88 | 1.41 |
| H20 | 1.11 | -2.00 | 2.30 |
| H21 | -0.11 | -2.18 | 1.02 |
| H22 | -0.40 | -1.06 | 2.37 |